Bond dissociation enthalpy by substituent (computed, gas phase, 298.15 K, machine-learned potential, ±2 kJ/mol):

substituent    molecule             product                       bond dissociation enthalpy (kJ/mol)
hydroxy        CON1CCOC(O)C1        CON1C[CH]OC(O)C1 + [H]        404.6
acetoxy        CON1CCOC(OC(C)=O)C1  CON1C[CH]OC(OC(C)=O)C1 + [H]  411.3
carbamoyl      CON1CCOC(C(N)=O)C1   CON1C[CH]OC(C(N)=O)C1 + [H]   409.4
ethynyl        C#CC1CN(OC)CCO1      C#CC1CN(OC)C[CH]O1 + [H]      407.8
cyano          CON1CCOC(C#N)C1      CON1C[CH]OC(C#N)C1 + [H]      412.4
isopropyl      CON1CCOC(C(C)C)C1    CON1C[CH]OC(C(C)C)C1 + [H]    406.3
dimethylamino  CON1CCOC(N(C)C)C1    CON1C[CH]OC(N(C)C)C1 + [H]    404.9
amino          CON1CCOC(N)C1        CON1C[CH]OC(N)C1 + [H]        405.8
acetyl         CON1CCOC(C(C)=O)C1   CON1C[CH]OC(C(C)=O)C1 + [H]   408.5
cyclopropyl    CON1CCOC(C2CC2)C1    CON1C[CH]OC(C2CC2)C1 + [H]    410.1
fluoro         CON1CCOC(F)C1        CON1C[CH]OC(F)C1 + [H]        414.0
aminomethyl    CON1CCOC(CN)C1       CON1C[CH]OC(CN)C1 + [H]       407.6

substituent      molecule                       product                                bond dissociation enthalpy (kJ/mol)
dimethylamino    COc1nc2ccc(N(C)C)cc2[nH]1      COc1nc2ccc(N(C)C)[c]c2[nH]1 + [H]      470.2
fluoro           COc1nc2ccc(F)cc2[nH]1          COc1nc2ccc(F)[c]c2[nH]1 + [H]          485.8
carboxy          COc1nc2ccc(C(=O)O)cc2[nH]1     COc1nc2ccc(C(=O)O)[c]c2[nH]1 + [H]     480.6
ethyl            CCc1ccc2nc(OC)[nH]c2c1         CCc1[c]c2[nH]c(OC)nc2cc1 + [H]         474.6
cyclopropyl      COc1nc2ccc(C3CC3)cc2[nH]1      COc1nc2ccc(C3CC3)[c]c2[nH]1 + [H]      473.6
phenyl           COc1nc2ccc(-c3ccccc3)cc2[nH]1  COc1nc2ccc(-c3ccccc3)[c]c2[nH]1 + [H]  475.1
benzyl           COc1nc2ccc(Cc3ccccc3)cc2[nH]1  COc1nc2ccc(Cc3ccccc3)[c]c2[nH]1 + [H]  476.0
carbamoyl        COc1nc2ccc(C(N)=O)cc2[nH]1     COc1nc2ccc(C(N)=O)[c]c2[nH]1 + [H]     471.9
trifluoromethyl  COc1nc2ccc(C(F)(F)F)cc2[nH]1   COc1nc2ccc(C(F)(F)F)[c]c2[nH]1 + [H]   481.2
cyano            COc1nc2ccc(C#N)cc2[nH]1        COc1nc2ccc(C#N)[c]c2[nH]1 + [H]        482.5
aminomethyl      COc1nc2ccc(CN)cc2[nH]1         COc1nc2ccc(CN)[c]c2[nH]1 + [H]         475.3
H                COc1nc2ccccc2[nH]1             COc1nc2ccc[c]c2[nH]1 + [H]             474.9